Geometry (computed, gas phase, Å, at the energy minimum)

25
C10H12O3
C 0.0694 -1.2107 -0.2025
H 2.9731 -2.6637 1.0737
H 1.4956 -3.5121 0.5286
C -0.3781 0.1712 -0.5298
H -3.5651 0.8900 -2.8628
C -3.3204 -0.1595 -2.7599
H -1.7114 1.4430 -1.4946
C -1.4486 0.4032 -1.3182
C 0.3903 1.3301 0.0401
H 1.4128 -2.4514 1.9234
H 1.9144 2.9321 1.6784
C 1.8963 -2.5956 0.9583
C 1.5612 -1.4414 0.0687
C 0.6688 1.2003 1.5215
H -0.1425 2.2639 -0.1459
H 1.4380 2.2078 3.2393
C 1.1110 2.4476 2.2329
C -2.2846 -0.5601 -2.0098
H 1.3675 1.4215 -0.4429
O -0.6636 -2.1794 -0.2022
H -2.0602 -1.6095 -1.9012
O 2.3833 -0.7424 -0.4840
O 0.5606 0.1351 2.0932
H -3.9451 -0.8695 -3.2805
H 0.2775 3.1497 2.2761
SMILES: C=C/C=C(/CC(C)=O)C(=O)C(C)=O

25
C10H12O3
C -0.6113 0.1409 0.3810
C 1.8384 0.2923 -2.6166
C -1.9522 0.2459 0.4658
H 1.0929 0.3535 -3.4106
H -2.4263 -0.2741 1.2908
H -4.6123 0.5286 0.6166
H 2.3354 -2.3858 1.4140
H 2.6248 -0.3957 -2.9098
O 1.4020 -1.2841 -0.8866
H -0.3969 1.2376 -1.4582
C 2.3033 -1.6457 2.2132
C 0.0493 -0.6891 1.4308
H 3.3076 -1.3419 2.4896
H -2.4051 1.5129 -1.2616
H 0.8410 1.5791 -0.2685
H 1.7857 -2.0989 3.0562
O -0.5553 -1.4835 2.1226
H 2.2434 1.2935 -2.4732
C 1.1770 -0.1882 -1.3556
H -4.8012 1.5940 -0.8829
C -2.8301 0.9859 -0.4176
C -4.1543 1.0403 -0.2192
C 0.2225 0.7806 -0.6876
O 1.9889 0.6608 1.6351
C 1.5328 -0.4588 1.7323
SMILES: C=C/C=C(\CC(C)=O)C(=O)C(C)=O

27
C10H14O3
H 1.3085 2.7130 1.4210
C 1.4304 -1.1495 -2.1695
H 2.2338 0.2629 -0.1106
H 0.8643 0.6029 2.3336
O -0.4894 2.0555 -0.2517
O -0.9473 -0.0419 2.0573
C 0.1739 -1.1934 -1.4410
H 2.9919 2.1730 1.3723
C 1.9577 1.8416 1.3052
C -3.3118 -0.1881 1.8854
C 0.2385 1.0840 -0.3511
O 1.7774 0.9111 2.3489
C -1.9122 -0.1927 1.3388
H 2.1360 1.8819 -0.8371
H -2.1830 -1.3703 -0.4078
C 1.8740 -2.1983 -2.8748
H -3.2881 -0.1811 2.9700
C 1.7216 1.2209 -0.0714
H 2.8000 -2.1528 -3.4275
H -3.8693 -1.0512 1.5231
C -0.3811 -0.2368 -0.6719
C -1.7818 -0.3858 -0.1583
H -2.4354 0.3499 -0.6345
H -3.8254 0.7042 1.5251
H 2.0060 -0.2352 -2.1680
H 1.3153 -3.1243 -2.9091
H -0.4047 -2.0995 -1.5964
SMILES: C=C/C=C(/CC(C)=O)C(=O)CCO

27
C10H14O3
H 0.9040 3.7001 -1.0272
C 1.2551 -1.3768 -0.4032
H 1.8603 -0.9755 -1.2151
H 0.1836 -1.8088 -3.0168
C -0.1925 2.2592 0.1315
H 1.8924 -1.9039 0.3026
C 0.2594 -2.3793 -0.9668
H 0.4121 -2.4346 1.9087
H -1.2414 -2.7178 -2.4457
H -1.0704 -0.6663 3.9339
H -0.5067 0.5302 1.9240
O 0.8684 1.0869 -1.6438
H -0.6141 -2.4474 4.1244
H -0.4246 2.5886 -2.4638
C 0.5448 -0.2289 0.2698
H -0.5698 4.3260 -0.2852
H -1.0012 -1.0015 -2.0171
C -0.0301 -1.5326 2.3106
O -0.8894 3.2702 -1.9698
O 0.0976 -3.4572 -0.4379
H 0.3129 2.4812 1.0744
C -0.6007 -1.5508 3.5235
C -0.5097 -1.9587 -2.1891
C -0.0155 -0.3351 1.4952
H -1.2333 2.0307 0.3706
C -0.1366 3.4651 -0.7903
C 0.4452 1.0369 -0.4976
SMILES: C=C/C=C(\CC(C)=O)C(=O)CCO

24
C9H12O3
C -1.0204 1.2965 -1.6449
H 2.7018 -3.1010 0.0778
H 2.1939 -0.0436 0.6706
H -2.1542 1.7900 0.8631
O 1.1098 1.8805 -0.8173
H -1.9782 1.3648 -1.1309
C 0.0865 0.1657 0.4260
C 1.5791 -1.4824 -0.7559
H -3.8686 1.3123 2.5141
C -0.9021 0.0550 1.3311
H 1.2683 -1.3660 1.3567
C 0.1203 1.1899 -0.6593
O 0.8563 -1.3866 -1.7227
H 0.0574 2.6933 -2.3555
H -0.8026 -0.7231 2.0821
C 1.3203 -0.6823 0.5076
H -2.9517 -0.2014 3.0475
C -2.0693 0.9086 1.4838
H 3.6823 -1.7914 -0.5587
H 2.8687 -2.9053 -1.6851
H -1.0138 0.3506 -2.1972
C -3.0157 0.6613 2.3977
C 2.7841 -2.3827 -0.7380
O -0.8521 2.3973 -2.4926
SMILES: C=C/C=C(/CC(C)=O)C(=O)CO

24
C9H12O3
O 0.2408 2.2588 -0.6165
H 1.5791 -1.6951 0.0274
H 3.2888 -1.9144 1.7083
C 0.2007 -1.8845 -2.0650
H -1.9718 0.3586 0.6784
H -2.7446 2.5540 -0.4740
H 3.2501 -0.8555 3.2224
H -1.6365 3.9231 -0.2241
C 1.0519 -0.9346 0.5922
C -0.0802 -0.4178 0.0750
C -0.7628 1.9865 -0.0005
H 1.2049 0.2063 2.4476
C -0.5602 -0.8525 -1.2529
C -0.9202 0.6451 0.7072
H 0.3098 -2.7990 -1.4760
C -1.9199 2.9368 0.1288
H -0.6584 0.8002 1.7544
O -1.5774 -0.3748 -1.7295
H -2.2660 2.9852 1.1611
H -1.2267 -1.5601 -3.2762
C 2.7964 -1.1437 2.2864
O -0.4693 -2.1613 -3.2603
C 1.6683 -0.5672 1.8506
H 1.2032 -1.4940 -2.2650
SMILES: C=C/C=C(\CC(C)=O)C(=O)CO